Conformers (calculated, gas phase, atoms numbered as in the SMILES, hydrogens last, machine-learned potential, ±0.1 kcal/mol):

**O=C(B(O)O)[C@@H]1CO1**

conformer  shape                                                                                                  relative energy (kcal/mol)
1          O1-C2-B3-O4 -179°; C2-B3-O4-H9 180°; C2-B3-O5-H10 0°; O1-C2-C6-C7 41°; hydrogen bond O5-H···O1 2.29 Å  0.00
2          O1-C2-B3-O4 -179°; C2-B3-O4-H9 0°; C2-B3-O5-H10 0°; O1-C2-C6-C7 44°; hydrogen bond O5-H···O1 2.25 Å    3.95
3          O1-C2-B3-O4 -138°; C2-B3-O4-H9 1°; C2-B3-O5-H10 -178°; O1-C2-C6-C7 46°                                 6.95

**O=C([C@@H]1CO1)[C@@H]1CO1**

conformer  shape                               relative energy (kcal/mol)
1          O1-C2-C3-C4 40°; O1-C2-C6-C7 -135°  0.00
2          O1-C2-C3-C4 39°; O1-C2-C6-C7 39°    1.89

**O=C(Oc1ccccc1)[C@@H]1CO1**

conformer  shape                                                 relative energy (kcal/mol)
1          O1-C2-O3-C4 -1°; C2-O3-C4-C5 64°; O1-C2-C10-C11 36°   0.00
2          O1-C2-O3-C4 0°; C2-O3-C4-C5 59°; O1-C2-C10-C11 -139°  0.10
3          O1-C2-O3-C4 0°; C2-O3-C4-C5 67°; O1-C2-C10-C11 -138°  0.12
4          O1-C2-O3-C4 0°; C2-O3-C4-C5 85°; O1-C2-C10-C11 -139°  0.24
5          O1-C2-O3-C4 160°; C2-O3-C4-C5 130°; O1-C2-C10-C11 0°  4.44

**O=C(c1ccc(C(F)(F)F)cc1)[C@@H]1CO1**

conformer  shape                                                   relative energy (kcal/mol)
1          O1-C2-C3-C4 -9°; C5-C6-C7-F8 98°; O1-C2-C13-C14 -36°    0.00
2          O1-C2-C3-C4 -160°; C5-C6-C7-F8 145°; O1-C2-C13-C14 54°  0.06
3          O1-C2-C3-C4 -24°; C5-C6-C7-F8 -48°; O1-C2-C13-C14 144°  3.50

**O=C(c1ccc(F)cc1)[C@@H]1CO1**

conformer  shape                                 relative energy (kcal/mol)
1          O1-C2-C3-C4 173°; O1-C2-C10-C11 -43°  0.00
2          O1-C2-C3-C4 -167°; O1-C2-C10-C11 48°  0.13

**CN(C)[C@@H]1CO1**

conformer  shape             relative energy (kcal/mol)
1          C1-N2-C4-C5 -94°  0.00
2          C1-N2-C4-C5 22°   0.64